# Bonds broken and formed (computed, isolated molecules, 298.15 K, bond dissociation enthalpies in kJ/mol, from a machine-learned potential, ±3 kJ/mol)

FC(F)C=NCCc1ccccc1 + chloromethane, CCl → CC=NCCc1ccccc1 + FC(F)Cl: ΔH -7 kJ/mol
  broken: C-C in FC(F)C=NCCc1ccccc1 388, C-Cl in chloromethane, CCl 350
  formed: C-C in CC=NCCc1ccccc1 384, C-Cl in FC(F)Cl 361